**Computed conformers (isolated molecules, atoms numbered as in the SMILES, hydrogens last, machine-learned potential, ±0.1 kcal/mol)**

CC(=O)[C@@H]1SC[C@H]2OCCC[C@@]2(Cl)[C@H]1C

| conformer | shape | energy above the lowest (kcal/mol) |
| --- | --- | --- |
| 1 | C1-C2-C4-S5 56°; C2 on C4 equatorial; O8 on C7 equatorial; C11 on C12 axial; Cl13 on C12 equatorial; C15 on C14 equatorial; C6 on C7 axial; Cl13 on C12 axial; C14 on C12 equatorial | 0.00 |
| 2 | C1-C2-C4-S5 -80° | 2.33 |
| 3 | C1-C2-C4-S5 -81° | 2.38 |
| 4 | C1-C2-C4-S5 53° | 3.01 |
| 5 | C1-C2-C4-S5 -79° | 3.69 |

CC(=O)[C@@H]1SCC[C@@H]([C@H](O)[Si](C)(C)CN(C)C)S1

| conformer | shape | energy above the lowest (kcal/mol) |
| --- | --- | --- |
| 1 | C1-C2-C4-S5 58°; C7-C8-C9-O10 -55°; C8-C9-O10-H29 -165°; C8-C9-Si11-C12 -82°; C9-Si11-C14-N15 -47°; hydrogen bond O10-H···N15 1.85 Å | 0.00 |
| 2 | C1-C2-C4-S5 -80°; C7-C8-C9-O10 -42°; C8-C9-O10-H29 -78°; C8-C9-Si11-C12 -171°; C9-Si11-C14-N15 47°; hydrogen bond O10-H···N15 1.90 Å | 0.41 |
| 3 | C1-C2-C4-S5 -50°; C7-C8-C9-O10 -166°; C8-C9-O10-H29 -86°; C8-C9-Si11-C12 -166°; C9-Si11-C14-N15 44°; hydrogen bond O10-H···N15 1.90 Å | 0.95 |
| 4 | C1-C2-C4-S5 -176°; C7-C8-C9-O10 -50°; C8-C9-O10-H29 -169°; C8-C9-Si11-C12 -94°; C9-Si11-C14-N15 85°; C2 on C4 equatorial; C9 on C8 axial | 2.53 |

CC(=O)[C@@H]1SCC[C@@H](O)[C@H]1C#CN1CCC[C@@H]1NO

| conformer | shape | energy above the lowest (kcal/mol) |
| --- | --- | --- |
| 1 | C1-C2-C4-S5 -80°; C7-C8-O9-H29 58°; C16-C17-N18-O19 -68°; C17-N18-O19-H39 132°; C2 on C4 axial; O9 on C8 equatorial; C11 on C10 axial; hydrogen bond O9-H···O19 2.13 Å | 0.00 |
| 2 | C1-C2-C4-S5 60°; C7-C8-O9-H29 175°; C16-C17-N18-O19 80°; C17-N18-O19-H39 -132°; C2 on C4 equatorial; O9 on C8 axial; C11 on C10 equatorial; hydrogen bond N18-H···O3 2.22 Å | 0.98 |
| 3 | C1-C2-C4-S5 -80°; C7-C8-O9-H29 175°; C16-C17-N18-O19 85°; C17-N18-O19-H39 -131°; C2 on C4 equatorial; O9 on C8 axial; C11 on C10 equatorial | 1.27 |
| 4 | C1-C2-C4-S5 -83°; C7-C8-O9-H29 175°; C16-C17-N18-O19 88°; C17-N18-O19-H39 -130°; C2 on C4 equatorial; O9 on C8 axial; C11 on C10 equatorial | 1.27 |
| 5 | C1-C2-C4-S5 74°; C7-C8-O9-H29 -58°; C16-C17-N18-O19 162°; C17-N18-O19-H39 100°; C2 on C4 equatorial; O9 on C8 axial; C11 on C10 equatorial; hydrogen bond O19-H···O9 2.04 Å | 3.45 |

CC(=O)[C@@H]1SCC[C@@H](O)[C@H]1C#CN1CCC[C@H]1NO

| conformer | shape | energy above the lowest (kcal/mol) |
| --- | --- | --- |
| 1 | C1-C2-C4-S5 49°; C7-C8-O9-H29 167°; C16-C17-N18-O19 71°; C17-N18-O19-H39 -129°; C2 on C4 equatorial; O9 on C8 axial; C11 on C10 equatorial; hydrogen bond N18-H···O3 2.20 Å | 0.00 |
| 2 | C1-C2-C4-S5 65°; C7-C8-O9-H29 177°; C16-C17-N18-O19 -169°; C17-N18-O19-H39 -120°; C2 on C4 equatorial; O9 on C8 axial; C11 on C10 equatorial; hydrogen bond O19-H···O3 1.98 Å | 0.31 |
| 3 | C1-C2-C4-S5 54°; C7-C8-O9-H29 169°; C16-C17-N18-O19 176°; C17-N18-O19-H39 51°; C2 on C4 equatorial; O9 on C8 axial; C11 on C10 equatorial; hydrogen bond O19-H···O3 1.97 Å | 3.14 |
| 4 | C1-C2-C4-S5 -109°; C7-C8-O9-H29 -65°; C16-C17-N18-O19 -60°; C17-N18-O19-H39 -120°; C2 on C4 equatorial; O9 on C8 axial; C11 on C10 equatorial | 6.71 |
| 5 | C1-C2-C4-S5 -78°; C7-C8-O9-H29 70°; C16-C17-N18-O19 67°; C17-N18-O19-H39 44°; hydrogen bond O19-H···N13 2.17 Å | 8.31 |